Vibrations (computed, gas phase, harmonic):

C#Cc1csc(C[C@H](OC)[C@H](c2cccnc2)[Si](C)(C)C)c1, C18H23NOSSi:

Vibrational wavenumbers, cm⁻¹: 19, 22, 32, 39, 49, 66, 70, 95, 101, 117, 135, 136, 140, 155, 171, 178, 191, 201, 210, 221, 231, 240, 262, 274, 308, 337, 368, 408, 409, 481, 487, 491, 500, 532, 547, 607, 613, 616, 639, 645, 661, 678, 684, 689, 700, 703, 730, 746, 765, 771, 787, 828, 852, 858, 862, 865, 882, 884, 890, 933, 945, 965, 971, 1002, 1036, 1040, 1064, 1102, 1136, 1138, 1143, 1168, 1184, 1190, 1193, 1209, 1228, 1241, 1262, 1270, 1281, 1283, 1287, 1294, 1331, 1371, 1379, 1392, 1401, 1455, 1455, 1459, 1461, 1467, 1471, 1471, 1478, 1482, 1490, 1505, 1511, 1517, 1587, 1615, 1634, 2169, 2975, 2999, 3014, 3024, 3026, 3028, 3045, 3063, 3090, 3103, 3104, 3105, 3112, 3114, 3134, 3136, 3151, 3171, 3177, 3203, 3211, 3252, 3466
Zero-point energy: 954.3 kJ/mol
Entropy at 298.15 K (vibrations below 60 cm^-1 counted as 60): 702.1 J/(mol K)
Rotational constants (GHz): 0.295, 0.200, 0.149

C#Cc1n[nH]c(C(=O)c2cn[nH]c2)c1S(N)(=O)=O, C9H7N5O3S:

Vibrational wavenumbers, cm⁻¹: 33, 50, 57, 73, 118, 125, 135, 155, 188, 230, 237, 277, 296, 332, 356, 373, 435, 462, 478, 518, 548, 571, 578, 602, 619, 632, 652, 672, 676, 688, 690, 720, 739, 788, 876, 887, 903, 907, 944, 1016, 1046, 1076, 1105, 1140, 1179, 1200, 1229, 1240, 1298, 1351, 1385, 1418, 1433, 1439, 1449, 1470, 1510, 1570, 1597, 1598, 1696, 2180, 3262, 3271, 3456, 3520, 3636, 3640, 3678
Zero-point energy: 446.9 kJ/mol
Entropy at 298.15 K (vibrations below 60 cm^-1 counted as 60): 530.5 J/(mol K)
Rotational constants (GHz): 0.695, 0.311, 0.243